# Computed proton affinities (isolated molecules, 298.15 K, machine-learned potential, ±2 kJ/mol)

## C=Cc1cncc(Cl)c1

ion formed,atom,proton affinity (kJ/mol)
C=Cc1c[nH+]cc(Cl)c1,N,916.4

## NC(=O)COc1cccc(C2CC2)c1

ion formed,atom,proton affinity (kJ/mol)
NC(=[OH+])COc1cccc(C2CC2)c1,O,877.5

## CC1(F)CCNCC1

ion formed,atom,proton affinity (kJ/mol)
CC1(F)CC[NH2+]CC1,N,943.4